**Enthalpies of isomers, calculated (isolated molecules, 298.15 K)**

C9H12N8 (±0.7 kcal/mol)

isomer: ΔH relative to the lowest isomer listed (kcal/mol)
CN(C)c1cccnc1/N=N/c1n[nH]c(N)n1: 0.0
CCN(C)Nc1cc(C#Cc2nn[nH]n2)[nH]n1: 55.7

C17H31N3O (±0.3 kcal/mol)

CC(=O)[C@H]1CCCN(C[C@@]23CCCC[C@@H]2CNCN3)CC1: 0.0
CC(=O)[C@H]1CCCN(C[C@@]23CCCC[C@H]2CNCN3)CC1: 0.7
CC(=O)[C@H]1CCCN(C[C@]23CCCC[C@H]2CNCN3)CC1: 1.3
CC(=O)[C@H]1CCCN(C[C@]23CCCC[C@@H]2CNCN3)CC1: 5.3